**Computed heats of reaction (gas phase, 298.15 K, machine-learned potential, ±0.03 eV)**

reaction: type | heat of reaction (eV)
- C#CC(Cl)COS(C)(=O)=O + Cl (hydrogen chloride) ⇌ C#CCCOS(C)(=O)=O + ClCl (chlorine): reverse of the chlorination of a saturated carbon | 1.107
- C#CCCN + CS(=O)(=O)O ⇌ C#CCCOS(C)(=O)=O + N (ammonia): reverse of the exchange of methylsulfonyloxy for amino | -0.007
- C#CCCO ((2-hydroxyethyl)acetylene) + CS(=O)(=O)O ⇌ C#CCCOS(C)(=O)=O + O (water): reverse of the hydrolysis of the sulfonate or sulfate | -0.121
- C#C (acetylene) + CCCOS(C)(=O)=O ⇌ C#CCCOS(C)(=O)=O + C (methane): reverse of the exchange of groups with methane | -0.247
- Clc1ccccc1SCc1nnns1 + Cl (hydrogen chloride) ⇌ c1ccc(SCc2nnns2)cc1 + ClCl (chlorine): reverse of the chlorination of the aromatic ring | 1.243
- CSc1ccccc1 (methylthiobenzene) + Cc1nnns1 ⇌ c1ccc(SCc2nnns2)cc1 + C (methane): reverse of the exchange of groups with methane | -0.130
- ClC(Sc1ccccc1)c1nnns1 + Cl (hydrogen chloride) ⇌ c1ccc(SCc2nnns2)cc1 + ClCl (chlorine): reverse of the chlorination of a saturated carbon | 1.129
- O=[N+]([O-])c1ccc(SCc2nnns2)cc1 + O (water) ⇌ c1ccc(SCc2nnns2)cc1 + O[N+](=O)[O-] (nitric acid): reverse of the nitration of the aromatic ring with nitric acid | 1.255
- COC=O (methyl formate) + Cc1nc2ccc(C#N)cc2[nH]1 ⇌ COC(=O)c1nc2ccc(C#N)cc2[nH]1 + C (methane): reverse of the exchange of groups with methane | -0.196
- COC(=O)c1nc2cc(Cl)c(C#N)cc2[nH]1 + Cl (hydrogen chloride) ⇌ COC(=O)c1nc2ccc(C#N)cc2[nH]1 + ClCl (chlorine): reverse of the chlorination of the aromatic ring | 1.144
- CO (methanol) + N#Cc1ccc2nc(C(=O)O)[nH]c2c1 ⇌ COC(=O)c1nc2ccc(C#N)cc2[nH]1 + O (water): reverse of the hydrolysis of the C(=O)-O bond | -0.164
- COC(=O)c1nc2cc([N+](=O)[O-])c(C#N)cc2[nH]1 + O (water) ⇌ COC(=O)c1nc2ccc(C#N)cc2[nH]1 + O[N+](=O)[O-] (nitric acid): reverse of the nitration of the aromatic ring with nitric acid | 1.008
- Clc1nc[nH]n1 + Br (hydrogen bromide) ⇌ Brc1nc[nH]n1 + Cl (hydrogen chloride): reverse of the exchange of bromine for chlorine | -0.021
- O=[N+]([O-])c1nc(Br)n[nH]1 + O (water) ⇌ Brc1nc[nH]n1 + O[N+](=O)[O-] (nitric acid): reverse of the nitration of the aromatic ring with nitric acid | 0.900
- Clc1nc(Br)n[nH]1 + Cl (hydrogen chloride) ⇌ Brc1nc[nH]n1 + ClCl (chlorine): reverse of the chlorination of the aromatic ring | 1.120
- CCC1CCC(O)(O)C(C(C)C)C1 ⇌ CCC1CCC(=O)C(C(C)C)C1 + O (water): reverse of the hydration of the carbonyl group | 0.210
- CCC1CCC(=NO)C(C(C)C)C1 + O (water) ⇌ CCC1CCC(=O)C(C(C)C)C1 + NO (hydroxylamine): reverse of the oxime formation | 0.464
- CC (ethane) + CCC1CCC(=O)C(CC)C1 ⇌ CCC1CCC(=O)C(C(C)C)C1 + C (methane): reverse of the exchange of groups with methane | -0.137
- CC(C)C1CC(C(C)Cl)CCC1=O + Cl (hydrogen chloride) ⇌ CCC1CCC(=O)C(C(C)C)C1 + ClCl (chlorine): reverse of the chlorination of a saturated carbon | 1.355
- CC(=O)Nc1cc(C(C)=O)ccc1Cl + Cl (hydrogen chloride) ⇌ CC(=O)Nc1cccc(C(C)=O)c1 + ClCl (chlorine): reverse of the chlorination of the aromatic ring | 1.306
- CC(=O)Nc1cccc(C(=O)CCl)c1 + Cl (hydrogen chloride) ⇌ CC(=O)Nc1cccc(C(C)=O)c1 + ClCl (chlorine): reverse of the chlorination of a saturated carbon | 1.037
- CC(=O)Nc1cccc(C(C)(O)O)c1 ⇌ CC(=O)Nc1cccc(C(C)=O)c1 + O (water): reverse of the hydration of the carbonyl group | 0.120
- CC(=O)Nc1cccc(C(C)(O)C#N)c1 ⇌ CC(=O)Nc1cccc(C(C)=O)c1 + C#N (hydrogen cyanide): reverse of the addition of hydrogen cyanide to the carbonyl group | 0.337
- Nc1cccc(C(=O)O)c1Cl + Cl (hydrogen chloride) ⇌ Nc1cccc(C(=O)O)c1 + ClCl (chlorine): reverse of the chlorination of the aromatic ring | 1.077
- Nc1ccccc1 (aniline) + O=C=O (carbon dioxide) ⇌ Nc1cccc(C(=O)O)c1: reverse of the loss of carbon dioxide | 0.157
- Nc1cc(C(=O)O)ccc1[N+](=O)[O-] + O (water) ⇌ Nc1cccc(C(=O)O)c1 + O[N+](=O)[O-] (nitric acid): reverse of the nitration of the aromatic ring with nitric acid | 1.339
- CNC(=O)c1cccc(N)c1 + O (water) ⇌ Nc1cccc(C(=O)O)c1 + CN (methylamine): reverse of the condensation of the acid with methylamine | 0.254
- COC(=O)C(Cl)CCCCCO ⇌ C=CCCCC(Cl)C(=O)OC + O (water): reverse of the addition of water to the C=C bond | 0.342
- C=CCC(Cl)CC(Cl)C(=O)OC + Cl (hydrogen chloride) ⇌ C=CCCCC(Cl)C(=O)OC + ClCl (chlorine): reverse of the chlorination of a saturated carbon | 1.374
- CCCCCC(Cl)C(=O)OC ⇌ C=CCCCC(Cl)C(=O)OC + [H][H] (hydrogen): reverse of the hydrogenation of the C=C bond | 1.301
- COC(=O)C(Cl)CCCC1CC=CCC1 ⇌ C=CCCCC(Cl)C(=O)OC + C=CC=C (1,3-butadiene): reverse of the Diels-Alder reaction with 1,3-butadiene | 1.729